Computed electron affinities of radicals (isolated molecules, 298.15 K, ±0.02 eV):

radical: anion; electron affinity (eV)
- CC1[CH]C(=O)C=CC1: CC1[CH-]C(=O)C=CC1; 1.702